# Conformers (computed, isolated molecules, atoms numbered as in the SMILES, hydrogens last, machine-learned potential, ±0.1 kcal/mol)

## N#CC/C=C/[C@H]1C[C@H]1CC#N

conformer,shape,relative energy (kcal/mol)
1,C2-C3-C4-C5 1°; C4-C5-C6-C7 156°; C7-C8-C9-C10 149°,0.00
2,C2-C3-C4-C5 122°; C4-C5-C6-C7 23°; C7-C8-C9-C10 148°,0.68
3,C2-C3-C4-C5 -3°; C4-C5-C6-C7 19°; C7-C8-C9-C10 11°,0.69
4,C2-C3-C4-C5 -124°; C4-C5-C6-C7 19°; C7-C8-C9-C10 147°,1.05
5,C2-C3-C4-C5 122°; C4-C5-C6-C7 154°; C7-C8-C9-C10 16°,1.36

## N#CC/C=C\[C@H]1C[C@H]1CC#N

conformer,shape,relative energy (kcal/mol)
1,C2-C3-C4-C5 -119°; C4-C5-C6-C7 -164°; C7-C8-C9-C10 147°,0.00
2,C2-C3-C4-C5 60°; C4-C5-C6-C7 -175°; C7-C8-C9-C10 19°,0.14
3,C2-C3-C4-C5 -92°; C4-C5-C6-C7 -167°; C7-C8-C9-C10 148°,0.26
4,C2-C3-C4-C5 -19°; C4-C5-C6-C7 -161°; C7-C8-C9-C10 146°,0.54
5,C2-C3-C4-C5 -103°; C4-C5-C6-C7 45°; C7-C8-C9-C10 151°,0.90

## N#CC/C=C\[C@H]1C[C@@H]1CC#N

conformer,shape,relative energy (kcal/mol)
1,C2-C3-C4-C5 58°; C4-C5-C6-C7 174°; C7-C8-C9-C10 -32°,0.00
2,C2-C3-C4-C5 -114°; C4-C5-C6-C7 155°; C7-C8-C9-C10 -147°,1.54
3,C2-C3-C4-C5 -101°; C4-C5-C6-C7 171°; C7-C8-C9-C10 -141°,1.55
4,C2-C3-C4-C5 -108°; C4-C5-C6-C7 50°; C7-C8-C9-C10 -37°,2.15